**Enthalpies of isomers (computed, gas phase, 298.15 K)**

C9H9NO2S (±0.6 kcal/mol):

isomer: ΔH relative to the lowest isomer listed (kcal/mol)
- CC(=O)[C@H]1C(=O)N[C@@H]1c1cccs1: 0.0
- CC(=O)[C@H]1NC(=O)[C@H]1c1cccs1: 1.9
- O=C1N[C@H](Oc2ccccc2)[C@H]1S: 4.7
- CC#C[C@H](Nc1cccs1)C(=O)O: 29.1
- O=C1N[C@H]([C@H]2CO2)[C@@H]1c1cccs1: 30.0
- C#CCN[C@H](C(=O)O)c1cccs1: 31.0

C13H20N6O3 (±0.3 kcal/mol):

- CO[C@]12NCCCC[C@H]1C[C@]2(NO)NC(=O)c1cncnn1: 0.0
- CO[C@]12NCCCC[C@H]1C[C@@]2(NO)NC(=O)c1cncnn1: 2.1
- CO[C@]12NCCCC[C@@H]1C[C@]2(NO)NC(=O)c1cncnn1: 2.7
- CO[C@]12NCCCC[C@@H]1C[C@@]2(NO)NC(=O)c1cncnn1: 5.2

C20H30N2O (±0.3 kcal/mol):

- CC(C)(CCN(/C=N/O)[C@H]1CCC[C@H]2CC[C@@H]21)c1ccccc1: 0.0
- CC(C)(CCN(/C=N\O)[C@H]1CCC[C@H]2CC[C@H]21)c1ccccc1: 0.2
- CC(C)(CCN(/C=N/O)[C@H]1CCC[C@@H]2CC[C@H]21)c1ccccc1: 4.0
- CC(C)(CCN(/C=N\O)[C@H]1CCC[C@H]2CC[C@@H]21)c1ccccc1: 4.2

C9H7BrClN (±0.5 kcal/mol):

- N#Cc1ccc([C@H](Br)CCl)cc1: 0.0
- N#Cc1ccc([C@H](Cl)CBr)cc1: 0.1
- N#C[C@H](CBr)c1ccc(Cl)cc1: 3.4
- N#C[C@H](Br)Cc1ccc(Cl)cc1: 4.8

C8H12FN5O2S (±0.3 kcal/mol):

- N[C@H]1SC[C@@](F)(N(O)C/C=N\O)c2[nH]cnc21: 0.0
- N[C@H]1SC[C@](F)(N(O)C/C=N\O)c2[nH]cnc21: 0.7
- N[C@H]1SC[C@@](F)(N(O)C/C=N/O)c2[nH]cnc21: 1.4
- N[C@H]1SC[C@](F)(N(O)C/C=N/O)c2[nH]cnc21: 3.0

C11H12N6O3S2 (±0.3 kcal/mol):

- NS(=O)(=O)[C@]12CC[C@H]1Sc1nnc([C@H](O)c3cc[nH]n3)nc12: 0.0
- NS(=O)(=O)[C@]12CC[C@H]1Sc1nnc([C@@H](O)c3cc[nH]n3)nc12: 1.8
- NS(=O)(=O)[C@]12CC[C@@H]1Sc1nnc([C@@H](O)c3cc[nH]n3)nc12: 30.9
- NS(=O)(=O)[C@]12CC[C@@H]1Sc1nnc([C@H](O)c3cc[nH]n3)nc12: 34.4

C12H16O2 (±0.2 kcal/mol):

- C=C[C@H](CC)OC/C=C/c1ccco1: 0.0
- C=C[C@H](CC)OC/C=C\c1ccco1: 1.9

C12H21NS (±0.6 kcal/mol):

- C1CC[C@H]2NC[C@@H]3SCCC[C@H]3[C@@H]2C1: 0.0
- C1CC[C@H]2[C@H](C1)CC[C@H]1CNCS[C@H]12: 0.6
- C1CC[C@H]2SC[C@H]3CCCN[C@]32CC1: 9.4
- C1CC[C@H]2NCSC[C@]23CCC[C@@H]3C1: 12.2
- C(=N\C1CCC1)/C1CCCSCCC1: 45.9